Geometry of CC(=O)CNC(=O)CC(N)=O, C6H10N2O3, calculated (isolated molecules, Å, at the energy minimum)

21
CC(=O)CNC(=O)CC(N)=O C6H10N2O3
C 2.323 -3.148 -0.649
C 1.385 -2.040 -1.031
O 1.164 -1.732 -2.181
C 0.720 -1.302 0.111
N -0.100 -0.247 -0.412
C -0.827 0.540 0.402
O -0.806 0.401 1.620
C -1.678 1.583 -0.288
C -1.527 3.001 0.254
N -1.478 3.101 1.600
O -1.517 3.954 -0.502
H 2.638 -3.686 -1.537
H 1.843 -3.828 0.055
H 3.195 -2.725 -0.149
H 0.129 -2.008 0.699
H 1.486 -0.912 0.786
H -0.118 -0.145 -1.413
H -2.719 1.290 -0.140
H -1.485 1.630 -1.356
H -1.310 4.010 1.990
H -1.316 2.266 2.142

Rotational constants (GHz): 2.898, 0.438, 0.398